Isomers, computed (isolated molecules, 298.15 K, machine-learned potential, ±1.1 kJ/mol):

C13H15BF4N2O3:

| isomer | enthalpy above the lowest of these (kJ/mol) |
| --- | --- |
| COB(O)c1c(O)cccc1/N=C/[C@H]1[C@@H](N)[C@H](F)[C@H]1C(F)(F)F | 0 |
| COB(O)c1c(O)cccc1/N=C/[C@H]1[C@H](N)[C@@H](F)[C@H]1C(F)(F)F | 7 |
| COB(O)c1c(O)cccc1/N=C\[C@H]1[C@H](N)[C@H](F)[C@@H]1C(F)(F)F | 8 |
| COB(O)c1c(O)cccc1/N=C\[C@H]1[C@H](N)[C@H](F)[C@H]1C(F)(F)F | 10 |

C13H24N2S2:

| isomer | enthalpy above the lowest of these (kJ/mol) |
| --- | --- |
| C1C[C@]2(CCC3CNC3)CCSSC[C@H]2CN1 | 0 |
| C1C[C@]2(CCC3CNC3)CCSSC[C@@H]2CN1 | 13 |

C9H11NO2:

| isomer | enthalpy above the lowest of these (kJ/mol) |
| --- | --- |
| C#C/C=N\OC(=O)CC1CCC1 | 0 |
| C#C/C=N/OC(=O)CC1CCC1 | 0 |